# Conformers (computed, isolated molecules, atoms numbered as in the SMILES, hydrogens last, from a machine-learned potential, ±0.1 kcal/mol)

## C=C(C)/C=C/C=C\C=C/CC(=O)O

| conformer | shape | ΔE (kcal/mol) |
| --- | --- | --- |
| 1 | C1-C2-C4-C5 -180°; C4-C5-C6-C7 179°; C6-C7-C8-C9 -180°; C8-C9-C10-C11 -169°; C9-C10-C11-O12 -5° | 0.00 |
| 2 | C1-C2-C4-C5 -179°; C4-C5-C6-C7 -179°; C6-C7-C8-C9 176°; C8-C9-C10-C11 93°; C9-C10-C11-O12 -109° | 0.40 |
| 3 | C1-C2-C4-C5 180°; C4-C5-C6-C7 -176°; C6-C7-C8-C9 53°; C8-C9-C10-C11 138°; C9-C10-C11-O12 8° | 1.73 |
| 4 | C1-C2-C4-C5 -179°; C4-C5-C6-C7 -175°; C6-C7-C8-C9 53°; C8-C9-C10-C11 131°; C9-C10-C11-O12 -119° | 2.48 |
| 5 | C1-C2-C4-C5 180°; C4-C5-C6-C7 180°; C6-C7-C8-C9 -179°; C8-C9-C10-C11 -91°; C9-C10-C11-O12 -158° | 3.06 |

## C=C(C)/C=C/C=C/C=C/CCl

| conformer | shape | ΔE (kcal/mol) |
| --- | --- | --- |
| 1 | C1-C2-C4-C5 180°; C4-C5-C6-C7 180°; C6-C7-C8-C9 179°; C8-C9-C10-Cl11 -118° | 0.00 |
| 2 | C1-C2-C4-C5 -180°; C4-C5-C6-C7 -180°; C6-C7-C8-C9 -180°; C8-C9-C10-Cl11 0° | 0.86 |
| 3 | C1-C2-C4-C5 -180°; C4-C5-C6-C7 -180°; C6-C7-C8-C9 27°; C8-C9-C10-Cl11 115° | 3.09 |
| 4 | C1-C2-C4-C5 -180°; C4-C5-C6-C7 -179°; C6-C7-C8-C9 26°; C8-C9-C10-Cl11 -118° | 3.11 |
| 5 | C1-C2-C4-C5 -32°; C4-C5-C6-C7 179°; C6-C7-C8-C9 179°; C8-C9-C10-Cl11 -3° | 4.01 |